## Heats of reaction, calculated (gas phase, 298.15 K, from a machine-learned potential, ±2 kJ/mol)

reaction: type; reaction enthalpy (kJ/mol)
FC1COO1 + ClCl (chlorine) = FC1(Cl)COO1 + Cl (hydrogen chloride): chlorination of a saturated carbon; -124
FC1COO1 + ClCl (chlorine) = FC1OOC1Cl + Cl (hydrogen chloride): chlorination of a saturated carbon; -124